Conformers, computed (isolated molecules, atoms numbered as in the SMILES, hydrogens last, from a machine-learned potential, ±0.1 kcal/mol)

CC(=O)CNS(=O)(=O)c1cccc(OC(C)=O)c1:

conformer: shape | relative energy (kcal/mol)
1: C1-C2-C4-N5 172°; C2-C4-N5-S6 -104°; C4-N5-S6-O7 173°; N5-S6-C9-C10 80°; C12-C13-O14-C15 -123° | 0.00
2: C1-C2-C4-N5 176°; C2-C4-N5-S6 -124°; C4-N5-S6-O7 -60°; N5-S6-C9-C10 -134°; C12-C13-O14-C15 101° | 1.28
3: C1-C2-C4-N5 175°; C2-C4-N5-S6 149°; C4-N5-S6-O7 -25°; N5-S6-C9-C10 -104°; C12-C13-O14-C15 -57° | 4.16
4: C1-C2-C4-N5 173°; C2-C4-N5-S6 151°; C4-N5-S6-O7 -24°; N5-S6-C9-C10 80°; C12-C13-O14-C15 57° | 4.20
5: C1-C2-C4-N5 -162°; C2-C4-N5-S6 89°; C4-N5-S6-O7 -26°; N5-S6-C9-C10 -115°; C12-C13-O14-C15 61° | 4.66

CC(=O)NCNS(=O)(=O)c1cccc(C(=O)O)c1:

1: C1-C2-N4-C5 -176°; C2-N4-C5-N6 58°; N4-C5-N6-S7 70°; C5-N6-S7-O8 167°; N6-S7-C10-C11 -87° | 0.00
2: C1-C2-N4-C5 176°; C2-N4-C5-N6 -58°; N4-C5-N6-S7 -72°; C5-N6-S7-O8 -45°; N6-S7-C10-C11 -113° | 0.40
3: C1-C2-N4-C5 170°; C2-N4-C5-N6 -65°; N4-C5-N6-S7 -73°; C5-N6-S7-O8 153°; N6-S7-C10-C11 -76° | 1.30
4: C1-C2-N4-C5 175°; C2-N4-C5-N6 -65°; N4-C5-N6-S7 -154°; C5-N6-S7-O8 179°; N6-S7-C10-C11 -90° | 3.06
5: C1-C2-N4-C5 175°; C2-N4-C5-N6 -65°; N4-C5-N6-S7 -154°; C5-N6-S7-O8 -179°; N6-S7-C10-C11 97° | 3.15

CC(=O)NCNS(=O)(=O)c1cccc(C)c1:

1: C1-C2-N4-C5 170°; C2-N4-C5-N6 -67°; N4-C5-N6-S7 -72°; C5-N6-S7-O8 153°; N6-S7-C10-C11 -72° | 0.00
2: C1-C2-N4-C5 -169°; C2-N4-C5-N6 67°; N4-C5-N6-S7 72°; C5-N6-S7-O8 -153°; N6-S7-C10-C11 76° | 0.00
3: C1-C2-N4-C5 -169°; C2-N4-C5-N6 66°; N4-C5-N6-S7 73°; C5-N6-S7-O8 -20°; N6-S7-C10-C11 72° | 0.01
4: C1-C2-N4-C5 -173°; C2-N4-C5-N6 69°; N4-C5-N6-S7 72°; C5-N6-S7-O8 -154°; N6-S7-C10-C11 75° | 0.08
5: C1-C2-N4-C5 -174°; C2-N4-C5-N6 65°; N4-C5-N6-S7 158°; C5-N6-S7-O8 179°; N6-S7-C10-C11 -98° | 1.60

CC(=O)NCNS(=O)(=O)c1cccc(C=O)c1:

1: C1-C2-N4-C5 -177°; C2-N4-C5-N6 58°; N4-C5-N6-S7 71°; C5-N6-S7-O8 45°; N6-S7-C10-C11 114° | 0.00
2: C1-C2-N4-C5 171°; C2-N4-C5-N6 -66°; N4-C5-N6-S7 -73°; C5-N6-S7-O8 19°; N6-S7-C10-C11 106° | 1.18
3: C1-C2-N4-C5 -174°; C2-N4-C5-N6 65°; N4-C5-N6-S7 152°; C5-N6-S7-O8 -48°; N6-S7-C10-C11 -96° | 3.47

CC(=O)NCNS(=O)(=O)c1cccc(N(C)C)c1:

1: C1-C2-N4-C5 -175°; C2-N4-C5-N6 57°; N4-C5-N6-S7 74°; C5-N6-S7-O8 -180°; N6-S7-C10-C11 116° | 0.00
2: C1-C2-N4-C5 173°; C2-N4-C5-N6 -59°; N4-C5-N6-S7 -72°; C5-N6-S7-O8 -45°; N6-S7-C10-C11 69° | 1.12
3: C1-C2-N4-C5 -171°; C2-N4-C5-N6 68°; N4-C5-N6-S7 72°; C5-N6-S7-O8 -25°; N6-S7-C10-C11 71° | 2.70
4: C1-C2-N4-C5 173°; C2-N4-C5-N6 -68°; N4-C5-N6-S7 -73°; C5-N6-S7-O8 25°; N6-S7-C10-C11 -65° | 2.73
5: C1-C2-N4-C5 175°; C2-N4-C5-N6 -66°; N4-C5-N6-S7 -154°; C5-N6-S7-O8 -178°; N6-S7-C10-C11 -81° | 4.24

CC(=O)NCNS(=O)(=O)c1cccc(O)c1:

1: C1-C2-N4-C5 -171°; C2-N4-C5-N6 58°; N4-C5-N6-S7 71°; C5-N6-S7-O8 173°; N6-S7-C10-C11 -72° | 0.00
2: C1-C2-N4-C5 173°; C2-N4-C5-N6 -68°; N4-C5-N6-S7 -73°; C5-N6-S7-O8 23°; N6-S7-C10-C11 101° | 0.75
3: C1-C2-N4-C5 174°; C2-N4-C5-N6 -64°; N4-C5-N6-S7 -154°; C5-N6-S7-O8 49°; N6-S7-C10-C11 91° | 2.33
4: C1-C2-N4-C5 173°; C2-N4-C5-N6 -64°; N4-C5-N6-S7 -151°; C5-N6-S7-O8 48°; N6-S7-C10-C11 -85° | 2.80
5: C1-C2-N4-C5 -176°; C2-N4-C5-N6 66°; N4-C5-N6-S7 151°; C5-N6-S7-O8 -179°; N6-S7-C10-C11 89° | 2.80